**Computed geometry of O/N=C/[C@H]1CC[C@H]2C[C@H]2C1, C8H13NO (isolated molecules, Å, at the energy minimum)**

23
O/N=C/[C@H]1CC[C@H]2C[C@H]2C1
H 0.365 -0.802 3.524
H -1.203 -1.786 1.862
H 1.151 1.279 0.271
C -1.175 -0.088 0.453
C -0.860 1.176 -1.653
O -1.764 2.070 -3.454
N -1.281 0.908 -2.824
H 1.889 -1.592 -0.437
C 0.402 -0.429 2.512
H -0.306 -0.830 -1.375
C -0.556 -1.001 1.498
H 1.178 -2.338 1.762
H -2.143 -0.487 0.148
C 1.762 -0.803 0.309
C -0.301 0.095 -0.793
H 0.624 0.626 2.426
H 1.730 0.662 -1.265
H -1.369 0.896 0.890
C 0.915 -1.341 1.437
H 2.759 -0.553 0.677
H -0.909 2.197 -1.274
C 1.140 0.404 -0.385
H -2.048 1.737 -4.307

Rotational constants (GHz): 3.495, 0.671, 0.610